# Conformers of O=CCOC(=O)/C=C\C(=O)O (calculated, isolated molecules, atoms numbered as in the SMILES, hydrogens last, ±0.4 kJ/mol)

conformer: shape | relative energy (kJ/mol)
- 1: O1-C2-C3-O4 2°; C2-C3-O4-C5 -74°; C3-O4-C5-O6 -7°; O4-C5-C7-C8 177°; C7-C8-C9-O10 -177°; hydrogen bond O11-H···O6 1.65 Å | 0.0
- 2: O1-C2-C3-O4 -178°; C2-C3-O4-C5 -69°; C3-O4-C5-O6 -2°; O4-C5-C7-C8 -85°; C7-C8-C9-O10 -1° | 4.8
- 3: O1-C2-C3-O4 -2°; C2-C3-O4-C5 -76°; C3-O4-C5-O6 1°; O4-C5-C7-C8 82°; C7-C8-C9-O10 3° | 6.3
- 4: O1-C2-C3-O4 175°; C2-C3-O4-C5 177°; C3-O4-C5-O6 0°; O4-C5-C7-C8 178°; C7-C8-C9-O10 -177°; hydrogen bond O11-H···O6 1.66 Å | 6.5